## Geometry of NC[C@@H]1CS[C@@H]2[C@@H](CCS[C@H]2B(O)O)C1, C9H18BNO2S2, computed (gas phase, Å, at the energy minimum)

33
C9H18BNO2S2
N -0.300 -3.978 1.106
C -0.816 -2.851 0.332
C 0.329 -1.943 -0.104
C 1.042 -1.316 1.093
S 0.016 -0.117 1.978
C -0.402 0.980 0.590
C -1.053 0.188 -0.552
C -1.568 1.126 -1.650
C -0.499 2.016 -2.264
S 0.286 3.091 -1.041
C 0.805 1.822 0.153
B 1.487 2.558 1.382
O 2.750 2.205 1.731
O 0.861 3.553 2.075
C -0.122 -0.889 -1.118
H -1.054 -4.475 1.560
H 0.163 -4.642 0.499
H -1.378 -3.157 -0.560
H -1.499 -2.295 0.974
H 1.067 -2.581 -0.606
H 1.971 -0.834 0.787
H 1.278 -2.086 1.825
H -1.154 1.654 1.011
H -1.926 -0.311 -0.124
H -2.027 0.523 -2.439
H -2.350 1.764 -1.232
H 0.274 1.432 -2.764
H -0.936 2.685 -3.004
H 1.552 1.191 -0.329
H 3.061 2.703 2.490
H 0.012 3.792 1.698
H 0.765 -0.421 -1.551
H -0.637 -1.388 -1.944

Rotational constants (GHz): 0.721, 0.371, 0.278